## Electron affinities of radicals (calculated, isolated molecules, 298.15 K, ±0.02 eV)

radical: anion, electron affinity (eV)
- [CH2]C(=O)NC1COC(C(F)(F)F)C1: [CH2-]C(=O)NC1COC(C(F)(F)F)C1, 1.880
- CC(=O)[N]C1COC(C(F)(F)F)C1: CC(=O)[N-]C1COC(C(F)(F)F)C1, 3.202
- [C]#CC1CC1C=CC1CCC1: [C-]#CC1CC1C=CC1CCC1, 2.933
- [NH]C(=O)CS(=O)(=O)NCCc1ccccc1: [NH-]C(=O)CS(=O)(=O)NCCc1ccccc1, 3.812
- NC(=O)[CH]S(=O)(=O)NCCc1ccccc1: NC(=O)[CH-]S(=O)(=O)NCCc1ccccc1, 3.056
- NC(=O)CS(=O)(=O)[N]CCc1ccccc1: NC(=O)CS(=O)(=O)[N-]CCc1ccccc1, 3.519
- C[C](C#N)CF: C[C-](C#N)CF, 1.920
- COC(=O)[CH]CN: COC(=O)[CH-]CN, 1.766
- COC(=O)CC[NH]: COC(=O)CC[NH-], 1.000
- C=C[CH]C(=O)OC[SiH3]: C=C[CH-]C(=O)OC[SiH3], 1.854
- [NH]c1ccncc1S: [NH-]c1ccncc1S, 2.393
- Nc1ccncc1[S]: Nc1ccncc1[S-], 2.494
- COC1CCCC(C=O)[N]1: COC1CCCC(C=O)[N-]1, 1.659